## Calculated reaction energies (isolated molecules, 298.15 K, from a machine-learned potential, ±3 kJ/mol)

reaction: ΔH (kJ/mol); ΔG (kJ/mol)
CN(C)CC(=O)OCS + O -> CN(C)CC(=O)O + OCS: 7; 1
CN(C)CC(=O)OCS + C -> CCN(C)C + O=COCS: 34; 25
CN(C)CC(=O)OC[N+](=O)[O-] + C -> CC(=O)OC[N+](=O)[O-] + CN(C)C: 7; -2
CN(C)CC(=O)OC[N+](=O)[O-] + O -> CN(C)CC(=O)O + O=[N+]([O-])CO: -3; -9
CN(C)CC(=O)OCc1ccccc1 + O -> CN(C)CC(=O)O + OCc1ccccc1: 14; 5
CN(C)CC(=O)OCc1ccccc1 + ClCl -> CN(C)CC(=O)OC(Cl)c1ccccc1 + Cl: -120; -119
CN(C)COC(=O)CC#N + C -> C#N + CCC(=O)OCN(C)C: 24; 22
CN(C)COC(=O)CC#N + C -> CCC#N + CN(C)COC=O: 23; 16